Electron affinities of radicals (calculated, isolated molecules, 298.15 K, ±0.02 eV)

| radical | anion | electron affinity (eV) |
| --- | --- | --- |
| O=C([CH]S)C=CCF | O=C(C=CCF)[CH-]S | 2.109 |
| O=C(C=CCF)C[S] | O=C(C=CCF)C[S-] | 2.702 |